**Calculated enthalpies of homolysis of O=C1CC(S)CCN1F (isolated molecules, 298.15 K, machine-learned potential, ±0.5 kcal/mol)**

bond: radicals formed; enthalpy of homolysis (kcal/mol)
F-N: O=C1CC(S)CC[N]1 + [F]; 71.7
C-S: O=C1C[CH]CCN1F + [SH]; 73.5
S-H: O=C1CC([S])CCN1F + [H]; 88.0
C-H: O=C1C[C](S)CCN1F + [H]; 93.0
C-H: O=C1[CH]C(S)CCN1F + [H]; 94.1
C-H: O=C1CC(S)C[CH]N1F + [H]; 94.7
C-H: O=C1CC(S)[CH]CN1F + [H]; 99.8